**Computed enthalpies of isomers (gas phase, 298.15 K)**

C10H20N4O3 (±1.1 kJ/mol)

isomer: ΔH relative to the lowest isomer listed (kJ/mol)
CN/C=C(/N)[C@H]1O[C@H](O)[C@H](NC)[C@@H]1NC(C)=O: 6
CN/C=C(/N)[C@H]1O[C@@H](O)[C@H](NC)[C@H]1NC(C)=O: 5
CN/C=C(/N)[C@H]1O[C@H](O)[C@H](NC)[C@H]1NC(C)=O: 4
CN/C=C(/N)[C@H]1O[C@H](O)[C@@H](NC)[C@@H]1NC(C)=O: 0

C13H12ClNO (±1.1 kJ/mol)

NC(=O)[C@@H]1C=C[C@@H](c2ccc(Cl)cc2)C=C1: 2
NC(=O)[C@@H]1C=C[C@H](c2ccc(Cl)cc2)C=C1: 0

C18H23N3 (±4 kJ/mol)

C(#CN1CCC[C@H]2CN[C@@H]3CCCN[C@]231)c1ccccc1: 153
C(#C[C@]12CCC[C@@H]1CCNCC2)[C@@H]1CCc2cncnc21: 142
C(=N\[C@H]1C[C@@H](CCCc2ccccc2)CN1)/c1cc[nH]c1: 29
NC[C@H]1C[C@H](Nc2ccc3cccc(N)c3c2)[C@H]2CC[C@@H]12: 0

C10H13N3O3 (±1.1 kJ/mol)

NC(=O)c1cccc2c1[C@H](O)CN2[C@H](N)O: 4
NC(=O)c1cccc2c1[C@H](O)CN2[C@@H](N)O: 0

C12H16N4O6 (±4 kJ/mol)

COC(=O)c1n[nH]c(CO[C@H]2CC[C@]3([N+](=O)[O-])OCC[C@H]23)n1: 395
CN[C@]1(C(=O)c2cnc[nH]2)OC[C@H](C(=O)O)[C@H]1COC(N)=O: 0

C9H16ClNO5 (±1.1 kJ/mol)

C[C@H]1C[C@H](C[C@H](COCO)[N+](=O)[O-])[C@@H](Cl)O1: 15
C[C@H]1C[C@H](C[C@H](COCO)[N+](=O)[O-])[C@H](Cl)O1: 11
C[C@H]1C[C@@H](C[C@H](COCO)[N+](=O)[O-])[C@H](Cl)O1: 9
C[C@H]1C[C@H](C[C@@H](COCO)[N+](=O)[O-])[C@H](Cl)O1: 0

C8H11FS (±1.9 kJ/mol)

C=C[C@H](S/C=C\F)C1CC1: 210
CS/C=C/C=C/C=C/CF: 140
CC(C)(C)c1ccc(F)s1: 15
FCCCCc1cccs1: 7
CC(C)(C)c1cscc1F: 0

C3H4FN (±0.6 kJ/mol)

N=C/C=C\F: 0
N=C/C=C/F: 0